Calculated proton affinities (gas phase, 298.15 K, from a machine-learned potential, ±0.5 kcal/mol)

CS(=O)(=O)CC(=O)C=CCCO

{"ion_formed": "CS(=O)(=O)CC(=[OH+])C=CCCO", "atom": "O", "proton_affinity_kcal_per_mol": 208.4}
{"ion_formed": "CS(=O)(=O)CC(=O)C=CCC[OH2+]", "atom": "O", "proton_affinity_kcal_per_mol": 207.9}
{"ion_formed": "CS(=O)(=[OH+])CC(=O)C=CCCO", "atom": "O", "proton_affinity_kcal_per_mol": 204.2}

CS(=O)C=CC(=O)C[Si](C)(C)C

{"ion_formed": "CS(=O)C=CC(=[OH+])C[Si](C)(C)C", "atom": "O", "proton_affinity_kcal_per_mol": 220.9}
{"ion_formed": "CS(=[OH+])C=CC(=O)C[Si](C)(C)C", "atom": "O", "proton_affinity_kcal_per_mol": 220.3}